**Calculated effects of one substituent (isolated molecules, 298.15 K, ±3 kJ/mol)**

Bond dissociation enthalpy:

{"substituent": "cyano", "molecule": "COC(=O)CC(=O)c1cccc(C#N)c1", "product": "COC(=O)CC(=O)c1cc[c]c(C#N)c1 + [H]", "bond_dissociation_enthalpy_kj_per_mol": 480}
{"substituent": "hydroxymethyl", "molecule": "COC(=O)CC(=O)c1cccc(CO)c1", "product": "COC(=O)CC(=O)c1cc[c]c(CO)c1 + [H]", "bond_dissociation_enthalpy_kj_per_mol": 473}
{"substituent": "acetoxy", "molecule": "COC(=O)CC(=O)c1cccc(OC(C)=O)c1", "product": "COC(=O)CC(=O)c1cc[c]c(OC(C)=O)c1 + [H]", "bond_dissociation_enthalpy_kj_per_mol": 476}
{"substituent": "formyl", "molecule": "COC(=O)CC(=O)c1cccc(C=O)c1", "product": "COC(=O)CC(=O)c1cc[c]c(C=O)c1 + [H]", "bond_dissociation_enthalpy_kj_per_mol": 476}
{"substituent": "methoxy", "molecule": "COC(=O)CC(=O)c1cccc(OC)c1", "product": "COC(=O)CC(=O)c1cc[c]c(OC)c1 + [H]", "bond_dissociation_enthalpy_kj_per_mol": 476}
{"substituent": "aminomethyl", "molecule": "COC(=O)CC(=O)c1cccc(CN)c1", "product": "COC(=O)CC(=O)c1cc[c]c(CN)c1 + [H]", "bond_dissociation_enthalpy_kj_per_mol": 472}
{"substituent": "amino", "molecule": "COC(=O)CC(=O)c1cccc(N)c1", "product": "COC(=O)CC(=O)c1cc[c]c(N)c1 + [H]", "bond_dissociation_enthalpy_kj_per_mol": 474}
{"substituent": "H", "molecule": "COC(=O)CC(=O)c1ccccc1", "product": "COC(=O)CC(=O)c1cc[c]cc1 + [H]", "bond_dissociation_enthalpy_kj_per_mol": 472}

Deprotonation enthalpy:

{"substituent": "nitro", "molecule": "O=[N+]([O-])CCCCC(F)(F)F", "product": "O=[N+]([O-])[CH-]CCCC(F)(F)F", "deprotonation_enthalpy_kj_per_mol": 1460}
{"substituent": "carboxy", "molecule": "O=C(O)CCCCC(F)(F)F", "product": "O=C(O)[CH-]CCCC(F)(F)F", "deprotonation_enthalpy_kj_per_mol": 1513}
{"substituent": "acetyl", "molecule": "CC(=O)CCCCC(F)(F)F", "product": "CC(=O)[CH-]CCCC(F)(F)F", "deprotonation_enthalpy_kj_per_mol": 1495}
{"substituent": "formyl", "molecule": "O=CCCCCC(F)(F)F", "product": "O=C[CH-]CCCC(F)(F)F", "deprotonation_enthalpy_kj_per_mol": 1484}
{"substituent": "methylsulfonyl", "molecule": "CS(=O)(=O)CCCCC(F)(F)F", "product": "CS(=O)(=O)[CH-]CCCC(F)(F)F", "deprotonation_enthalpy_kj_per_mol": 1511}
{"substituent": "methoxycarbonyl", "molecule": "COC(=O)CCCCC(F)(F)F", "product": "COC(=O)[CH-]CCCC(F)(F)F", "deprotonation_enthalpy_kj_per_mol": 1525}
{"substituent": "cyano", "molecule": "N#CCCCCC(F)(F)F", "product": "N#C[CH-]CCCC(F)(F)F", "deprotonation_enthalpy_kj_per_mol": 1532}
{"substituent": "carbamoyl", "molecule": "NC(=O)CCCCC(F)(F)F", "product": "NC(=O)[CH-]CCCC(F)(F)F", "deprotonation_enthalpy_kj_per_mol": 1529}

Loss of water:

{"substituent": "chloromethyl", "molecule": "O=CC(O)CC(=O)CCCl", "product": "O=CC=CC(=O)CCCl + O", "reaction_enthalpy_kj_per_mol": 45}
{"substituent": "acetamido", "molecule": "CC(=O)NCC(=O)CC(O)C=O", "product": "CC(=O)NCC(=O)C=CC=O + O", "reaction_enthalpy_kj_per_mol": 40}
{"substituent": "trimethylsilyl", "molecule": "C[Si](C)(C)CC(=O)CC(O)C=O", "product": "C[Si](C)(C)CC(=O)C=CC=O + O", "reaction_enthalpy_kj_per_mol": 50}
{"substituent": "4-aminophenyl", "molecule": "Nc1ccc(CC(=O)CC(O)C=O)cc1", "product": "Nc1ccc(CC(=O)C=CC=O)cc1 + O", "reaction_enthalpy_kj_per_mol": 44}
{"substituent": "dimethylphosphino", "molecule": "CP(C)CC(=O)CC(O)C=O", "product": "CP(C)CC(=O)C=CC=O + O", "reaction_enthalpy_kj_per_mol": 44}
{"substituent": "H", "molecule": "CC(=O)CC(O)C=O", "product": "CC(=O)C=CC=O + O", "reaction_enthalpy_kj_per_mol": 43}
{"substituent": "phenoxy", "molecule": "O=CC(O)CC(=O)COc1ccccc1", "product": "O=CC=CC(=O)COc1ccccc1 + O", "reaction_enthalpy_kj_per_mol": 43}